Geometry, computed (gas phase, Å, at the energy minimum)

21
C7H12O2
H -2.3497 1.9437 0.9279
H -1.4597 1.2667 -0.4279
C -2.6144 -0.1759 0.6655
C -1.7558 1.0856 0.6026
H 2.9829 -1.8396 -1.9846
H -3.5126 -0.0631 0.0603
C -0.5595 0.9656 1.4924
H 1.4813 0.8842 1.9163
H 1.4774 -2.7880 -2.1539
C 1.2646 1.2392 -0.2294
H -0.7827 0.7885 2.5406
H 0.4856 1.4727 -0.9478
O 0.0355 -0.8112 -1.3768
H -2.0533 -1.0281 0.2873
H 2.0153 2.0253 -0.2364
C 0.7300 1.0212 1.1474
H -2.9219 -0.3892 1.6896
C 1.2236 -0.9090 -1.2006
H 2.2814 -2.6334 -0.5808
C 2.0458 -2.1232 -1.5135
O 1.9859 0.0680 -0.6783
SMILES: CC/C=C\COC(C)=O

22
C7H10N2O3
H -0.5327 1.6691 0.8680
H 0.0715 0.4008 -4.0338
H -1.9658 -1.0854 1.0515
C 0.2074 -0.9745 0.9932
H -0.4454 0.6101 3.1130
C 0.9350 -0.7436 -0.1100
O 2.3732 -0.1914 -2.3971
H 1.3277 1.6312 -3.8969
H -2.2394 0.3007 3.0577
H -0.4285 0.4392 -1.0891
N 0.7835 -1.8992 1.9666
N 0.4901 0.0353 -1.1493
O 0.0360 -2.2943 2.8526
C 0.5753 1.0780 -3.3449
C -1.1327 -0.4390 1.2939
C -1.3192 0.4208 2.5090
H -0.1617 1.7638 -2.9318
O 1.9545 -2.2344 1.8460
C -1.3726 1.0517 1.1520
C 1.2589 0.2613 -2.2818
H 1.9160 -1.1729 -0.2421
H -2.3313 1.3726 0.7733
SMILES: CC(=O)N/C=C(\C1CC1)[N+](=O)[O-]

20
C8H8N2O2
N -0.5754 -0.6275 -0.3424
H 2.9560 3.3597 1.7589
C 2.6054 2.3512 1.5828
C -3.4745 -1.7736 -2.1805
C 1.0249 0.8247 0.6291
H -4.2079 -1.1654 -1.6559
H 1.4878 -1.2381 1.0417
N 3.3381 1.3734 2.1143
H -3.2517 -1.2850 -3.1267
C -0.1887 0.5741 -0.1519
C 2.9177 0.1191 1.9052
C -2.2239 -1.8867 -1.3617
O -1.7507 -0.6169 -1.1111
H 3.5247 -0.6613 2.3443
H 0.8981 2.9682 0.4321
O -1.7046 -2.8893 -0.9808
H -0.7412 1.4175 -0.5582
H -3.8687 -2.7673 -2.3580
C 1.7836 -0.2088 1.1801
C 1.4510 2.1321 0.8385
SMILES: CC(=O)O/N=C/c1ccncc1